Conformers (computed, gas phase, atoms numbered as in the SMILES, hydrogens last, ±0.1 kcal/mol)

**O=[N+]([O-])[C@@H]1CCC=C1CCl**

{"conformer": "1", "shape": "O1-N2-C4-C5 19°; C7-C8-C9-Cl10 116°", "delta_e_kcal_per_mol": 0.00}
{"conformer": "2", "shape": "O1-N2-C4-C5 84°; C7-C8-C9-Cl10 117°", "delta_e_kcal_per_mol": 0.97}
{"conformer": "3", "shape": "O1-N2-C4-C5 -125°; C7-C8-C9-Cl10 -113°", "delta_e_kcal_per_mol": 2.06}

**O=[N+]([O-])[C@@H]1CCCCc2cnccc2S1**

{"conformer": "1", "shape": "O1-N2-C4-C5 -133°", "delta_e_kcal_per_mol": 0.00}
{"conformer": "2", "shape": "O1-N2-C4-C5 116°", "delta_e_kcal_per_mol": 2.79}
{"conformer": "3", "shape": "O1-N2-C4-C5 60°", "delta_e_kcal_per_mol": 4.98}
{"conformer": "4", "shape": "O1-N2-C4-C5 -106°", "delta_e_kcal_per_mol": 6.32}

**O=C(/C=C/[C@@H](O)CF)Cc1ccccc1**

{"conformer": "1", "shape": "O1-C2-C3-C4 179°; C3-C4-C5-O6 139°; C4-C5-O6-H19 170°; C4-C5-C7-F8 -175°; O1-C2-C9-C10 104°", "delta_e_kcal_per_mol": 0.00}
{"conformer": "2", "shape": "O1-C2-C3-C4 3°; C3-C4-C5-O6 4°; C4-C5-O6-H19 71°; C4-C5-C7-F8 -66°; O1-C2-C9-C10 118°", "delta_e_kcal_per_mol": 0.37}
{"conformer": "3", "shape": "O1-C2-C3-C4 -3°; C3-C4-C5-O6 138°; C4-C5-O6-H19 170°; C4-C5-C7-F8 -176°; O1-C2-C9-C10 -117°", "delta_e_kcal_per_mol": 0.66}
{"conformer": "4", "shape": "O1-C2-C3-C4 -175°; C3-C4-C5-O6 8°; C4-C5-O6-H19 69°; C4-C5-C7-F8 -64°; O1-C2-C9-C10 105°", "delta_e_kcal_per_mol": 0.77}
{"conformer": "5", "shape": "O1-C2-C3-C4 -179°; C3-C4-C5-O6 122°; C4-C5-O6-H19 74°; C4-C5-C7-F8 -64°; O1-C2-C9-C10 101°", "delta_e_kcal_per_mol": 1.03}

**N#CC[SiH2]Cc1ccc(F)cc1**

{"conformer": "1", "shape": "C2-C3-Si4-C5 -53°; C3-Si4-C5-C6 -53°; Si4-C5-C6-C7 98°", "delta_e_kcal_per_mol": 0.00}
{"conformer": "2", "shape": "C2-C3-Si4-C5 -55°; C3-Si4-C5-C6 179°; Si4-C5-C6-C7 88°", "delta_e_kcal_per_mol": 1.64}
{"conformer": "3", "shape": "C2-C3-Si4-C5 179°; C3-Si4-C5-C6 54°; Si4-C5-C6-C7 79°", "delta_e_kcal_per_mol": 1.78}
{"conformer": "4", "shape": "C2-C3-Si4-C5 -74°; C3-Si4-C5-C6 50°; Si4-C5-C6-C7 75°", "delta_e_kcal_per_mol": 2.25}
{"conformer": "5", "shape": "C2-C3-Si4-C5 180°; C3-Si4-C5-C6 179°; Si4-C5-C6-C7 89°", "delta_e_kcal_per_mol": 2.56}

**C=CO[C@@H](C#N)/C=C/C(=C)C**

{"conformer": "1", "shape": "C1-C2-O3-C4 -3°; C2-O3-C4-C5 72°; O3-C4-C7-C8 123°; C7-C8-C9-C10 -179°", "delta_e_kcal_per_mol": 0.00}
{"conformer": "2", "shape": "C1-C2-O3-C4 1°; C2-O3-C4-C5 161°; O3-C4-C7-C8 131°; C7-C8-C9-C10 -180°", "delta_e_kcal_per_mol": 1.03}
{"conformer": "3", "shape": "C1-C2-O3-C4 2°; C2-O3-C4-C5 156°; O3-C4-C7-C8 -123°; C7-C8-C9-C10 179°", "delta_e_kcal_per_mol": 1.15}
{"conformer": "4", "shape": "C1-C2-O3-C4 8°; C2-O3-C4-C5 156°; O3-C4-C7-C8 -4°; C7-C8-C9-C10 -180°", "delta_e_kcal_per_mol": 1.44}
{"conformer": "5", "shape": "C1-C2-O3-C4 170°; C2-O3-C4-C5 168°; O3-C4-C7-C8 119°; C7-C8-C9-C10 180°", "delta_e_kcal_per_mol": 2.01}

**C=CC/C=C/C[N+](=O)[O-]**

{"conformer": "1", "shape": "C1-C2-C3-C4 -118°; C2-C3-C4-C5 -119°; C4-C5-C6-N7 -117°; C5-C6-N7-O8 109°", "delta_e_kcal_per_mol": 0.00}
{"conformer": "2", "shape": "C1-C2-C3-C4 -115°; C2-C3-C4-C5 -117°; C4-C5-C6-N7 116°; C5-C6-N7-O8 66°", "delta_e_kcal_per_mol": 0.01}
{"conformer": "3", "shape": "C1-C2-C3-C4 -118°; C2-C3-C4-C5 10°; C4-C5-C6-N7 116°; C5-C6-N7-O8 68°", "delta_e_kcal_per_mol": 0.02}
{"conformer": "4", "shape": "C1-C2-C3-C4 -12°; C2-C3-C4-C5 117°; C4-C5-C6-N7 114°; C5-C6-N7-O8 76°", "delta_e_kcal_per_mol": 0.07}
{"conformer": "5", "shape": "C1-C2-C3-C4 116°; C2-C3-C4-C5 -10°; C4-C5-C6-N7 115°; C5-C6-N7-O8 71°", "delta_e_kcal_per_mol": 0.15}